# Torsional energies (calculated, isolated molecules, the rest relaxed at each angle, atoms numbered as in the SMILES, hydrogens last, from a machine-learned potential, ±0.004 eV)

## C/C(O)=C/[S@@](C)=O

| C2-C4-S5-C6 angle (degrees) | energy (eV) |
| --- | --- |
| -120 | 0.022 |
| -60 | 0.118 |
| 0 | 0.592 |
| 60 | 0.466 |
| 120 | 0.269 |
| 180 | 0.264 |

## CC[C@@H](C)C#N

| C1-C2-C3-C4 angle (degrees) | energy (eV) |
| --- | --- |
| -120 | 0.188 |
| -60 | 0.027 |
| 0 | 0.249 |
| 60 | 0.036 |
| 120 | 0.157 |
| 180 | 0.000 |